Enthalpies of isomers, calculated (isolated molecules, 298.15 K, machine-learned potential, ±0.02 eV)

**C16H25N3O3S**

{"isomer": "CC(C)[C@]1([C@H](C)c2cnns2)CC[C@H]2COC[C@@H]([N+](=O)[O-])C[C@H]21", "relative_enthalpy_ev": 0.173}
{"isomer": "CC(C)[C@]1([C@H](C)c2cnns2)CC[C@@H]2COC[C@@H]([N+](=O)[O-])C[C@H]21", "relative_enthalpy_ev": 0.088}
{"isomer": "CC(C)[C@]1([C@@H](C)c2cnns2)CC[C@@H]2COC[C@H]([N+](=O)[O-])C[C@H]21", "relative_enthalpy_ev": 0.066}
{"isomer": "CC(C)[C@]1([C@@H](C)c2cnns2)CC[C@H]2COC[C@@H]([N+](=O)[O-])C[C@@H]21", "relative_enthalpy_ev": 0.000}

**C8H15N3O2**

{"isomer": "CC(=O)[C@H]1CN[C@]2(NO)CCN[C@H]12", "relative_enthalpy_ev": 2.080}
{"isomer": "C[C@H](CCCO)c1cnnn1CO", "relative_enthalpy_ev": 1.522}
{"isomer": "CC(=O)N[C@H]1CCCN(/C=N/O)C1", "relative_enthalpy_ev": 1.402}
{"isomer": "CCC[C@](O)(CCO)c1nnc[nH]1", "relative_enthalpy_ev": 0.736}
{"isomer": "CN[C@H]1N(C=O)CCCN1C(C)=O", "relative_enthalpy_ev": 0.000}